Conformers, calculated (gas phase, atoms numbered as in the SMILES, hydrogens last, from a machine-learned potential, ±0.004 eV)

**N#CN(C=O)N[C@@H]1CCN[C@@H](Cl)CC[C@@H]1N**

{"conformer": "1", "shape": "C2-N3-C4-O5 177°; C2-N3-N6-C7 110°; N3-N6-C7-C8 -80°; C14-C15-N16-H31 177°; hydrogen bond N6-H···N16 2.14 Å", "delta_e_ev": 0.000}
{"conformer": "2", "shape": "C2-N3-C4-O5 176°; C2-N3-N6-C7 85°; N3-N6-C7-C8 -155°; C14-C15-N16-H31 78°; hydrogen bond N6-H···N10 2.30 Å; hydrogen bond N16-H···O5 2.25 Å", "delta_e_ev": 0.036}
{"conformer": "3", "shape": "C2-N3-C4-O5 176°; C2-N3-N6-C7 65°; N3-N6-C7-C8 -171°; C14-C15-N16-H31 59°; hydrogen bond N6-H···N10 2.23 Å", "delta_e_ev": 0.054}
{"conformer": "4", "shape": "C2-N3-C4-O5 174°; C2-N3-N6-C7 109°; N3-N6-C7-C8 -80°; C14-C15-N16-H31 -38°", "delta_e_ev": 0.130}
{"conformer": "5", "shape": "C2-N3-C4-O5 -174°; C2-N3-N6-C7 -87°; N3-N6-C7-C8 -58°; C14-C15-N16-H31 171°", "delta_e_ev": 0.264}

**N#CN(C=O)N[C@@H]1CCN[C@H](Cl)CC[C@@H]1N**

{"conformer": "1", "shape": "C2-N3-C4-O5 177°; C2-N3-N6-C7 107°; N3-N6-C7-C8 -71°; C14-C15-N16-H31 169°; hydrogen bond N6-H···N16 2.17 Å", "delta_e_ev": 0.000}
{"conformer": "2", "shape": "C2-N3-C4-O5 -174°; C2-N3-N6-C7 62°; N3-N6-C7-C8 -161°; C14-C15-N16-H31 168°", "delta_e_ev": 0.016}
{"conformer": "3", "shape": "C2-N3-C4-O5 -8°; C2-N3-N6-C7 83°; N3-N6-C7-C8 -51°; C14-C15-N16-H31 -49°", "delta_e_ev": 0.044}
{"conformer": "4", "shape": "C2-N3-C4-O5 -174°; C2-N3-N6-C7 -109°; N3-N6-C7-C8 -155°; C14-C15-N16-H31 71°", "delta_e_ev": 0.099}
{"conformer": "5", "shape": "C2-N3-C4-O5 -174°; C2-N3-N6-C7 -88°; N3-N6-C7-C8 -65°; C14-C15-N16-H31 49°", "delta_e_ev": 0.123}